**Computed conformers (gas phase, atoms numbered as in the SMILES, hydrogens last, machine-learned potential, ±0.1 kcal/mol)**

C=C(/C=C/C(C)(C)C)NC(C)=O

conformer: shape | ΔE (kcal/mol)
1: C1-C2-C3-C4 177°; C3-C4-C5-C6 -121°; C1-C2-N9-C10 1°; C2-N9-C10-C11 177° | 0.00
2: C1-C2-C3-C4 169°; C3-C4-C5-C6 -122°; C1-C2-N9-C10 -43°; C2-N9-C10-C11 -4° | 1.30
3: C1-C2-C3-C4 40°; C3-C4-C5-C6 118°; C1-C2-N9-C10 5°; C2-N9-C10-C11 -177° | 1.78
4: C1-C2-C3-C4 39°; C3-C4-C5-C6 2°; C1-C2-N9-C10 -155°; C2-N9-C10-C11 177° | 2.46
5: C1-C2-C3-C4 -40°; C3-C4-C5-C6 1°; C1-C2-N9-C10 137°; C2-N9-C10-C11 6° | 3.33

C=C(/C=C\C(C)(C)C)NC(C)=O

1: C1-C2-C3-C4 80°; C3-C4-C5-C6 37°; C1-C2-N9-C10 -1°; C2-N9-C10-C11 -176° | 0.00
2: C1-C2-C3-C4 93°; C3-C4-C5-C6 121°; C1-C2-N9-C10 -2°; C2-N9-C10-C11 -178° | 0.47
3: C1-C2-C3-C4 -103°; C3-C4-C5-C6 -111°; C1-C2-N9-C10 3°; C2-N9-C10-C11 177° | 0.51
4: C1-C2-C3-C4 101°; C3-C4-C5-C6 -10°; C1-C2-N9-C10 0°; C2-N9-C10-C11 177° | 0.58
5: C1-C2-C3-C4 71°; C3-C4-C5-C6 147°; C1-C2-N9-C10 177°; C2-N9-C10-C11 175° | 2.26

C=C(/C=C/C(C)(C)C)OC(C)=O

1: C1-C2-C3-C4 -175°; C3-C4-C5-C6 -1°; C1-C2-O9-C10 -100°; C2-O9-C10-C11 -175° | 0.00
2: C1-C2-C3-C4 180°; C3-C4-C5-C6 0°; C1-C2-O9-C10 -44°; C2-O9-C10-C11 -179° | 0.69
3: C1-C2-C3-C4 34°; C3-C4-C5-C6 121°; C1-C2-O9-C10 -119°; C2-O9-C10-C11 -175° | 2.25
4: C1-C2-C3-C4 30°; C3-C4-C5-C6 0°; C1-C2-O9-C10 -123°; C2-O9-C10-C11 -177° | 2.28
5: C1-C2-C3-C4 176°; C3-C4-C5-C6 121°; C1-C2-O9-C10 99°; C2-O9-C10-C11 -10° | 2.97

C=C(/C=C\C(C)(C)C)P(C)C

1: C1-C2-C3-C4 61°; C3-C4-C5-C6 28°; C1-C2-P9-C10 -120° | 0.00
2: C1-C2-C3-C4 76°; C3-C4-C5-C6 -1°; C1-C2-P9-C10 124° | 0.00
3: C1-C2-C3-C4 66°; C3-C4-C5-C6 22°; C1-C2-P9-C10 123° | 0.12
4: C1-C2-C3-C4 84°; C3-C4-C5-C6 8°; C1-C2-P9-C10 20° | 0.31
5: C1-C2-C3-C4 77°; C3-C4-C5-C6 21°; C1-C2-P9-C10 20° | 0.42

C=C(/C=C/C(C)(C)C)c1ccncc1

1: C1-C2-C3-C4 -180°; C3-C4-C5-C6 0°; C1-C2-C9-C10 90° | 0.00
2: C1-C2-C3-C4 42°; C3-C4-C5-C6 2°; C1-C2-C9-C10 -149° | 0.74
3: C1-C2-C3-C4 41°; C3-C4-C5-C6 62°; C1-C2-C9-C10 31° | 2.72

C=C(/C=C\C(C)(C)C)c1ccncc1

1: C1-C2-C3-C4 69°; C3-C4-C5-C6 132°; C1-C2-C9-C10 -155° | 0.00
2: C1-C2-C3-C4 115°; C3-C4-C5-C6 102°; C1-C2-C9-C10 151° | 0.24
3: C1-C2-C3-C4 111°; C3-C4-C5-C6 114°; C1-C2-C9-C10 154° | 0.27
4: C1-C2-C3-C4 -95°; C3-C4-C5-C6 -137°; C1-C2-C9-C10 26° | 0.42
5: C1-C2-C3-C4 87°; C3-C4-C5-C6 141°; C1-C2-C9-C10 165° | 0.42